# Computed bonds broken and formed (isolated molecules, 298.15 K, bond dissociation enthalpies in kcal/mol, from a machine-learned potential, ±0.6 kcal/mol)

CC(=O)CC(N)CN(C)C + F -> CF + CN(C)CC(N)CC=O
Broken: C-C in CC(=O)CC(N)CN(C)C 85.1, F-H in F 136.3
Formed: C-F in CF 110.3, C-H in CN(C)CC(N)CC=O 89.6
ΔH = 221.4 - 199.9 = 21.5 kcal/mol

ClCC=CBr + O -> OC(=CBr)CCl + [H][H]
Broken: C-H in ClCC=CBr 108.8, O-H in O 118.6
Formed: C-O in OC(=CBr)CCl 110.3, H-H in [H][H] 104.1
ΔH = 227.4 - 214.4 = 13.0 kcal/mol

N#Cc1ccc(CC(=O)NCC(N)=O)cc1 + C -> CC(=O)Cc1ccc(C#N)cc1 + NCC(N)=O
Broken: C-N in N#Cc1ccc(CC(=O)NCC(N)=O)cc1 96.6, C-H in C 104.7
Formed: C-C in CC(=O)Cc1ccc(C#N)cc1 85.1, N-H in NCC(N)=O 99.6
ΔH = 201.3 - 184.7 = 16.6 kcal/mol

C#Cc1ccc(-c2ccc(C#N)cc2)[nH]1 + Cl -> N#Cc1ccc(-c2ccc(Cl)[nH]2)cc1 + C#C
Broken: C-C in C#Cc1ccc(-c2ccc(C#N)cc2)[nH]1 148.0, Cl-H in Cl 103.0
Formed: C-Cl in N#Cc1ccc(-c2ccc(Cl)[nH]2)cc1 101.4, C-H in C#C 133.2
ΔH = 251.0 - 234.6 = 16.4 kcal/mol